Computed bond strengths (gas phase, 298.15 K, ±0.5 kcal/mol):

CC1CC(NO)c2ccccc2C1(C)P(C)C:

bond: radicals formed; bond dissociation enthalpy (kcal/mol)
C-C: methyl radical ([CH3]) + CP(C)C1(C)[CH]CC(NO)c2ccccc21; 83.4
C-N: CC1C[CH]c2ccccc2C1(C)P(C)C + [NH]O; 55.5
N-O: CC1CC([NH])c2ccccc2C1(C)P(C)C + hydroxyl radical ([OH]); 63.6
C-C: CC1CC(NO)c2ccccc2[C]1P(C)C + methyl radical ([CH3]); 73.6
C-P: C[C]1c2ccccc2C(NO)CC1C + C[P]C; 54.3
C-P: C[P]C1(C)c2ccccc2C(NO)CC1C + methyl radical ([CH3]); 71.2
C-H: [CH2]C1CC(NO)c2ccccc2C1(C)P(C)C + hydrogen atom ([H]); 100.9
C-H: C[C]1CC(NO)c2ccccc2C1(C)P(C)C + hydrogen atom ([H]); 94.5
C-H: CC1[CH]C(NO)c2ccccc2C1(C)P(C)C + hydrogen atom ([H]); 96.3
C-H: CC1C[C](NO)c2ccccc2C1(C)P(C)C + hydrogen atom ([H]); 81.2
N-H: CC1CC([N]O)c2ccccc2C1(C)P(C)C + hydrogen atom ([H]); 82.3
O-H: CC1CC(N[O])c2ccccc2C1(C)P(C)C + hydrogen atom ([H]); 74.5
C-H: CC1CC(NO)c2[c]cccc2C1(C)P(C)C + hydrogen atom ([H]); 111.8
C-H: CC1CC(NO)c2c[c]ccc2C1(C)P(C)C + hydrogen atom ([H]); 113.0
C-H: CC1CC(NO)c2cc[c]cc2C1(C)P(C)C + hydrogen atom ([H]); 112.5
C-H: CC1CC(NO)c2ccc[c]c2C1(C)P(C)C + hydrogen atom ([H]); 110.0
C-H: [CH2]C1(P(C)C)c2ccccc2C(NO)CC1C + hydrogen atom ([H]); 99.8
C-H: [CH2]P(C)C1(C)c2ccccc2C(NO)CC1C + hydrogen atom ([H]); 96.3

CC1CC(O)CC(Cl)C1:

C-C: methyl radical ([CH3]) + OC1C[CH]CC(Cl)C1; 89.5
C-O: CC1C[CH]CC(Cl)C1 + hydroxyl radical ([OH]); 95.3
C-Cl: CC1C[CH]CC(O)C1 + chlorine atom ([Cl]); 85.6
C-H: [CH2]C1CC(O)CC(Cl)C1 + hydrogen atom ([H]); 102.2
C-H: C[C]1CC(O)CC(Cl)C1 + hydrogen atom ([H]); 97.4
C-H: CC1[CH]C(O)CC(Cl)C1 + hydrogen atom ([H]); 100.8
C-H: CC1C[C](O)CC(Cl)C1 + hydrogen atom ([H]); 94.2
O-H: CC1CC([O])CC(Cl)C1 + hydrogen atom ([H]); 106.2
C-H: CC1CC(O)[CH]C(Cl)C1 + hydrogen atom ([H]); 99.2
C-H: CC1C[C](Cl)CC(O)C1 + hydrogen atom ([H]); 96.6
C-H: CC1[CH]C(Cl)CC(O)C1 + hydrogen atom ([H]); 98.9

CC1CC(S)C(Nc2cnnn2[Si](C)(C)C)CCO1:

C-C: methyl radical ([CH3]) + C[Si](C)(C)n1nncc1NC1CCO[CH]CC1S; 88.3
C-S: CC1C[CH]C(Nc2cnnn2[Si](C)(C)C)CCO1 + sulfanyl radical ([SH]); 72.3
C-N: CC1CC(S)[CH]CCO1 + C[Si](C)(C)n1nncc1[NH]; 66.3
C-N: CC1CC(S)C([NH])CCO1 + C[Si](C)(C)n1[c]cnn1; 107.7
N-Si: CC1CC(S)C(NC2=CN=N[N]2)CCO1 + C[Si](C)C; 96.4
C-Si: CC1CC(S)C(Nc2cnnn2[Si](C)C)CCO1 + methyl radical ([CH3]); 93.3
C-H: [CH2]C1CC(S)C(Nc2cnnn2[Si](C)(C)C)CCO1 + hydrogen atom ([H]); 101.0
C-H: C[C]1CC(S)C(Nc2cnnn2[Si](C)(C)C)CCO1 + hydrogen atom ([H]); 92.5
C-H: CC1[CH]C(S)C(Nc2cnnn2[Si](C)(C)C)CCO1 + hydrogen atom ([H]); 96.4
C-H: CC1C[C](S)C(Nc2cnnn2[Si](C)(C)C)CCO1 + hydrogen atom ([H]); 90.3
S-H: CC1CC([S])C(Nc2cnnn2[Si](C)(C)C)CCO1 + hydrogen atom ([H]); 86.0
C-H: CC1CC(S)[C](Nc2cnnn2[Si](C)(C)C)CCO1 + hydrogen atom ([H]); 90.8
N-H: CC1CC(S)C([N]c2cnnn2[Si](C)(C)C)CCO1 + hydrogen atom ([H]); 84.5
C-H: CC1CC(S)C(Nc2[c]nnn2[Si](C)(C)C)CCO1 + hydrogen atom ([H]); 119.1
C-H: [CH2][Si](C)(C)n1nncc1NC1CCOC(C)CC1S + hydrogen atom ([H]); 101.8
C-H: CC1CC(S)C(Nc2cnnn2[Si](C)(C)C)[CH]CO1 + hydrogen atom ([H]); 96.5
C-H: CC1CC(S)C(Nc2cnnn2[Si](C)(C)C)C[CH]O1 + hydrogen atom ([H]); 93.0

CC1CC1(N)C=NO:

C-C: methyl radical ([CH3]) + NC1(C=NO)[CH]C1; 99.5
C-N: CC1C[C]1C=NO + amino radical ([NH2]); 85.0
C-C: CC1C[C]1N + [CH]=NO; 99.1
N-O: CC1CC1(N)C=[N] + hydroxyl radical ([OH]); 61.7
C-H: [CH2]C1CC1(N)C=NO + hydrogen atom ([H]); 98.4
C-H: C[C]1CC1(N)C=NO + hydrogen atom ([H]); 106.0
C-H: CC1[CH]C1(N)C=NO + hydrogen atom ([H]); 109.3
N-H: CC1CC1([NH])C=NO + hydrogen atom ([H]); 96.2
C-H: CC1CC1(N)[C]=NO + hydrogen atom ([H]); 104.4
O-H: CC1CC1(N)C=N[O] + hydrogen atom ([H]); 84.6

CC1CC1NNC(F)(F)F:

C-C: methyl radical ([CH3]) + FC(F)(F)NNC1[CH]C1; 99.6
C-N: CC1[CH]C1 + [NH]NC(F)(F)F; 80.8
N-N: CC1CC1[NH] + [NH]C(F)(F)F; 65.5
C-N: CC1CC1N[NH] + F[C](F)F; 81.4
C-F: CC1CC1NN[C](F)F + fluorine atom ([F]); 127.6
C-H: [CH2]C1CC1NNC(F)(F)F + hydrogen atom ([H]); 98.9
C-H: C[C]1CC1NNC(F)(F)F + hydrogen atom ([H]); 107.0
C-H: CC1[CH]C1NNC(F)(F)F + hydrogen atom ([H]); 109.8
C-H: CC1C[C]1NNC(F)(F)F + hydrogen atom ([H]); 101.6
N-H: CC1CC1[N]NC(F)(F)F + hydrogen atom ([H]); 83.0
N-H: CC1CC1N[N]C(F)(F)F + hydrogen atom ([H]); 81.1

CC1CC1OCP(C)C:

C-C: methyl radical ([CH3]) + CP(C)COC1[CH]C1; 98.9
C-O: CC1[CH]C1 + CP(C)C[O]; 86.9
C-O: CC1CC1[O] + [CH2]P(C)C; 65.8
C-P: [CH2]OC1CC1C + C[P]C; 69.0
C-P: C[P]COC1CC1C + methyl radical ([CH3]); 75.9
C-H: [CH2]C1CC1OCP(C)C + hydrogen atom ([H]); 98.1
C-H: C[C]1CC1OCP(C)C + hydrogen atom ([H]); 105.6
C-H: CC1[CH]C1OCP(C)C + hydrogen atom ([H]); 108.5
C-H: CC1C[C]1OCP(C)C + hydrogen atom ([H]); 103.0
C-H: CC1CC1O[CH]P(C)C + hydrogen atom ([H]); 92.2
C-H: [CH2]P(C)COC1CC1C + hydrogen atom ([H]); 98.6